## Electron affinities of radicals, calculated (gas phase, 298.15 K, from a machine-learned potential, ±2 kJ/mol)

radical                        anion                           electron affinity (kJ/mol)
COc1ccc2ccc(C[O])nc2c1         COc1ccc2ccc(C[O-])nc2c1         217
[CH2]C(=O)OCC(=O)NCC#N         [CH2-]C(=O)OCC(=O)NCC#N         258
CC(=O)O[CH]C(=O)NCC#N          CC(=O)O[CH-]C(=O)NCC#N          196
CC(=O)OCC(=O)[N]CC#N           CC(=O)OCC(=O)[N-]CC#N           352
CC(=O)OCC(=O)N[CH]C#N          CC(=O)OCC(=O)N[CH-]C#N          180
[NH]c1ccnc(-c2ccccc2)n1        [NH-]c1ccnc(-c2ccccc2)n1        270
N[C](C(=O)NCC(F)(F)F)C(F)(F)F  N[C-](C(=O)NCC(F)(F)F)C(F)(F)F  218
NC(C(=O)[N]CC(F)(F)F)C(F)(F)F  NC(C(=O)[N-]CC(F)(F)F)C(F)(F)F  367
[CH2]C(=O)NCC(C)(C)Cl          [CH2-]C(=O)NCC(C)(C)Cl          167
CC(=O)[N]CC(C)(C)Cl            CC(=O)[N-]CC(C)(C)Cl            287
[C]#Cc1cccc(C=O)c1Cl           [C-]#Cc1cccc(C=O)c1Cl           351